**Binding of pairs of molecules (calculated, gas phase, best geometry found, against the relaxed molecules far apart, from a machine-learned potential, ±0.1 kcal/mol)**

pair: interaction energy (kcal/mol)
C1=CCCC1 with C1CO1 (ethylene oxide): -2.9